Bond dissociation enthalpy by substituent, calculated (gas phase, 298.15 K, machine-learned potential, ±0.02 eV)

{"substituent": "formyl", "molecule": "CC(C)C(C#N)CC=O", "product": "CC(C)[CH]CC=O + [C]#N", "bond_dissociation_enthalpy_ev": 5.194}
{"substituent": "H", "molecule": "CC(C)C(C)C#N", "product": "C[CH]C(C)C + [C]#N", "bond_dissociation_enthalpy_ev": 5.216}
{"substituent": "phenyl", "molecule": "CC(C)C(C#N)Cc1ccccc1", "product": "CC(C)[CH]Cc1ccccc1 + [C]#N", "bond_dissociation_enthalpy_ev": 5.254}
{"substituent": "vinyl", "molecule": "C=CCC(C#N)C(C)C", "product": "C=CC[CH]C(C)C + [C]#N", "bond_dissociation_enthalpy_ev": 5.234}
{"substituent": "propargyl", "molecule": "C#CCCC(C#N)C(C)C", "product": "C#CCC[CH]C(C)C + [C]#N", "bond_dissociation_enthalpy_ev": 5.260}
{"substituent": "phenoxy", "molecule": "CC(C)C(C#N)COc1ccccc1", "product": "CC(C)[CH]COc1ccccc1 + [C]#N", "bond_dissociation_enthalpy_ev": 5.224}

{"substituent": "fluoro", "molecule": "CC(C)(C)c1ccccc1F", "product": "CC(C)(C)c1c[c]ccc1F + [H]", "bond_dissociation_enthalpy_ev": 4.912}
{"substituent": "methylthio", "molecule": "CSc1ccccc1C(C)(C)C", "product": "CSc1cc[c]cc1C(C)(C)C + [H]", "bond_dissociation_enthalpy_ev": 4.879}
{"substituent": "acetyl", "molecule": "CC(=O)c1ccccc1C(C)(C)C", "product": "CC(=O)c1cc[c]cc1C(C)(C)C + [H]", "bond_dissociation_enthalpy_ev": 4.879}
{"substituent": "ethyl", "molecule": "CCc1ccccc1C(C)(C)C", "product": "CCc1cc[c]cc1C(C)(C)C + [H]", "bond_dissociation_enthalpy_ev": 4.879}
{"substituent": "phenyl", "molecule": "CC(C)(C)c1ccccc1-c1ccccc1", "product": "CC(C)(C)c1c[c]ccc1-c1ccccc1 + [H]", "bond_dissociation_enthalpy_ev": 4.873}
{"substituent": "hydroxy", "molecule": "CC(C)(C)c1ccccc1O", "product": "CC(C)(C)c1c[c]ccc1O + [H]", "bond_dissociation_enthalpy_ev": 4.915}
{"substituent": "chloro", "molecule": "CC(C)(C)c1ccccc1Cl", "product": "CC(C)(C)c1c[c]ccc1Cl + [H]", "bond_dissociation_enthalpy_ev": 4.900}
{"substituent": "vinyl", "molecule": "C=Cc1ccccc1C(C)(C)C", "product": "C=Cc1cc[c]cc1C(C)(C)C + [H]", "bond_dissociation_enthalpy_ev": 4.880}
{"substituent": "ethynyl", "molecule": "C#Cc1ccccc1C(C)(C)C", "product": "C#Cc1cc[c]cc1C(C)(C)C + [H]", "bond_dissociation_enthalpy_ev": 4.880}
{"substituent": "carbamoyl", "molecule": "CC(C)(C)c1ccccc1C(N)=O", "product": "CC(C)(C)c1c[c]ccc1C(N)=O + [H]", "bond_dissociation_enthalpy_ev": 4.877}
{"substituent": "methylsulfonyl", "molecule": "CC(C)(C)c1ccccc1S(C)(=O)=O", "product": "CC(C)(C)c1c[c]ccc1S(C)(=O)=O + [H]", "bond_dissociation_enthalpy_ev": 4.882}
{"substituent": "carboxy", "molecule": "CC(C)(C)c1ccccc1C(=O)O", "product": "CC(C)(C)c1c[c]ccc1C(=O)O + [H]", "bond_dissociation_enthalpy_ev": 4.878}
{"substituent": "methoxy", "molecule": "COc1ccccc1C(C)(C)C", "product": "COc1cc[c]cc1C(C)(C)C + [H]", "bond_dissociation_enthalpy_ev": 4.914}
{"substituent": "cyano", "molecule": "CC(C)(C)c1ccccc1C#N", "product": "CC(C)(C)c1c[c]ccc1C#N + [H]", "bond_dissociation_enthalpy_ev": 4.885}
{"substituent": "bromo", "molecule": "CC(C)(C)c1ccccc1Br", "product": "CC(C)(C)c1c[c]ccc1Br + [H]", "bond_dissociation_enthalpy_ev": 4.898}
{"substituent": "isopropyl", "molecule": "CC(C)c1ccccc1C(C)(C)C", "product": "CC(C)c1cc[c]cc1C(C)(C)C + [H]", "bond_dissociation_enthalpy_ev": 4.879}
{"substituent": "dimethylamino", "molecule": "CN(C)c1ccccc1C(C)(C)C", "product": "CN(C)c1cc[c]cc1C(C)(C)C + [H]", "bond_dissociation_enthalpy_ev": 4.882}
{"substituent": "hydroxymethyl", "molecule": "CC(C)(C)c1ccccc1CO", "product": "CC(C)(C)c1c[c]ccc1CO + [H]", "bond_dissociation_enthalpy_ev": 4.877}
{"substituent": "cyclopropyl", "molecule": "CC(C)(C)c1ccccc1C1CC1", "product": "CC(C)(C)c1c[c]ccc1C1CC1 + [H]", "bond_dissociation_enthalpy_ev": 4.887}
{"substituent": "benzyl", "molecule": "CC(C)(C)c1ccccc1Cc1ccccc1", "product": "CC(C)(C)c1c[c]ccc1Cc1ccccc1 + [H]", "bond_dissociation_enthalpy_ev": 4.878}
{"substituent": "H", "molecule": "tert-butylbenzene (CC(C)(C)c1ccccc1)", "product": "CC(C)(C)c1c[c]ccc1 + [H]", "bond_dissociation_enthalpy_ev": 4.869}
{"substituent": "tert-butyl", "molecule": "CC(C)(C)c1ccccc1C(C)(C)C", "product": "CC(C)(C)c1c[c]ccc1C(C)(C)C + [H]", "bond_dissociation_enthalpy_ev": 4.882}
{"substituent": "formyl", "molecule": "CC(C)(C)c1ccccc1C=O", "product": "CC(C)(C)c1c[c]ccc1C=O + [H]", "bond_dissociation_enthalpy_ev": 4.874}
{"substituent": "methyl", "molecule": "Cc1ccccc1C(C)(C)C", "product": "Cc1cc[c]cc1C(C)(C)C + [H]", "bond_dissociation_enthalpy_ev": 4.881}
{"substituent": "acetamido", "molecule": "CC(=O)Nc1ccccc1C(C)(C)C", "product": "CC(=O)Nc1cc[c]cc1C(C)(C)C + [H]", "bond_dissociation_enthalpy_ev": 4.885}
{"substituent": "acetoxy", "molecule": "CC(=O)Oc1ccccc1C(C)(C)C", "product": "CC(=O)Oc1cc[c]cc1C(C)(C)C + [H]", "bond_dissociation_enthalpy_ev": 4.899}
{"substituent": "trifluoromethyl", "molecule": "CC(C)(C)c1ccccc1C(F)(F)F", "product": "CC(C)(C)c1c[c]ccc1C(F)(F)F + [H]", "bond_dissociation_enthalpy_ev": 4.886}
{"substituent": "aminomethyl", "molecule": "CC(C)(C)c1ccccc1CN", "product": "CC(C)(C)c1c[c]ccc1CN + [H]", "bond_dissociation_enthalpy_ev": 4.879}
{"substituent": "nitro", "molecule": "CC(C)(C)c1ccccc1[N+](=O)[O-]", "product": "CC(C)(C)c1c[c]ccc1[N+](=O)[O-] + [H]", "bond_dissociation_enthalpy_ev": 4.901}
{"substituent": "mercapto", "molecule": "CC(C)(C)c1ccccc1S", "product": "CC(C)(C)c1c[c]ccc1S + [H]", "bond_dissociation_enthalpy_ev": 4.901}
{"substituent": "amino", "molecule": "CC(C)(C)c1ccccc1N", "product": "CC(C)(C)c1c[c]ccc1N + [H]", "bond_dissociation_enthalpy_ev": 4.914}
{"substituent": "methoxycarbonyl", "molecule": "COC(=O)c1ccccc1C(C)(C)C", "product": "COC(=O)c1cc[c]cc1C(C)(C)C + [H]", "bond_dissociation_enthalpy_ev": 4.877}

{"substituent": "dihydroxyboryl", "molecule": "NC(=O)C(=O)B(O)O", "product": "N[C]=O + O=[C]B(O)O", "bond_dissociation_enthalpy_ev": 3.332}
{"substituent": "vinyl", "molecule": "C=CC(=O)C(N)=O", "product": "C=C[C]=O + N[C]=O", "bond_dissociation_enthalpy_ev": 3.443}
{"substituent": "dimethylamino", "molecule": "CN(C)C(=O)C(N)=O", "product": "CN(C)[C]=O + N[C]=O", "bond_dissociation_enthalpy_ev": 3.515}
{"substituent": "H", "molecule": "NC(=O)C=O", "product": "N[C]=O + [CH]=O", "bond_dissociation_enthalpy_ev": 3.388}
{"substituent": "carboxymethyl", "molecule": "NC(=O)C(=O)CC(=O)O", "product": "N[C]=O + O=[C]CC(=O)O", "bond_dissociation_enthalpy_ev": 3.505}
{"substituent": "4-pyridyl", "molecule": "NC(=O)C(=O)c1ccncc1", "product": "N[C]=O + O=[C]c1ccncc1", "bond_dissociation_enthalpy_ev": 3.422}
{"substituent": "methylthio", "molecule": "CSC(=O)C(N)=O", "product": "CS[C]=O + N[C]=O", "bond_dissociation_enthalpy_ev": 3.376}